## Conformers (calculated, gas phase, atoms numbered as in the SMILES, hydrogens last, machine-learned potential, ±0.1 kcal/mol)

### FC(F)(F)c1ccc([C@@H]2CC[C@@H]2[C@H]2CO2)cc1

| conformer | shape | relative energy (kcal/mol) |
| --- | --- | --- |
| 1 | F1-C2-C5-C6 30°; C7-C8-C9-C10 152°; C11-C12-C13-C14 96° | 0.00 |
| 2 | F1-C2-C5-C6 30°; C7-C8-C9-C10 -176°; C11-C12-C13-C14 106° | 0.14 |
| 3 | F1-C2-C5-C6 89°; C7-C8-C9-C10 168°; C11-C12-C13-C14 -16° | 0.74 |
| 4 | F1-C2-C5-C6 151°; C7-C8-C9-C10 -166°; C11-C12-C13-C14 -22° | 1.24 |
| 5 | F1-C2-C5-C6 151°; C7-C8-C9-C10 37°; C11-C12-C13-C14 -133° | 2.76 |

### FC(F)(F)c1ccc([C@@H]2CC[C@H]2[C@@H]2CO2)cc1

| conformer | shape | relative energy (kcal/mol) |
| --- | --- | --- |
| 1 | F1-C2-C5-C6 88°; C7-C8-C9-C10 55°; C11-C12-C13-C14 134° | 0.00 |
| 2 | F1-C2-C5-C6 -31°; C7-C8-C9-C10 143°; C11-C12-C13-C14 -101° | 0.31 |
| 3 | F1-C2-C5-C6 -87°; C7-C8-C9-C10 51°; C11-C12-C13-C14 -102° | 1.63 |
| 4 | F1-C2-C5-C6 -152°; C7-C8-C9-C10 51°; C11-C12-C13-C14 -101° | 1.66 |
| 5 | F1-C2-C5-C6 31°; C7-C8-C9-C10 -127°; C11-C12-C13-C14 26° | 2.12 |